Distorted molecules: calculated positions (Å) and forces (eV/Å, ±0.009); atoms in the order of the SMILES, hydrogens last

CC(=O)OOCCc1ccccc1

Energy above the relaxed shape: 4.604 eV

25
positions, forces
C -0.910 2.458 0.639 1.886 0.835 4.360
C 0.556 1.938 0.823 -2.321 1.346 -2.789
O 1.122 1.618 1.790 0.827 -0.420 1.525
O 1.071 1.831 -0.488 -1.571 -0.039 0.695
O 2.342 1.317 -0.388 2.843 2.446 1.441
C 2.526 0.134 -0.952 -10.441 -2.860 -2.424
C 1.720 -1.132 -0.034 8.432 2.487 -3.590
C 0.423 -1.187 -0.063 -12.546 2.092 -2.566
C -0.395 -1.066 -1.309 -0.022 -1.059 3.704
C -1.790 -1.118 -1.276 1.899 -0.233 -0.496
C -2.391 -1.234 -0.061 -7.479 -0.655 -0.705
C -1.755 -1.152 1.104 -0.677 0.247 2.468
C -0.431 -1.081 1.056 7.436 0.365 3.082
H -1.047 3.180 -0.109 -0.014 0.650 -1.085
H -1.435 1.573 0.512 -1.386 -1.523 -0.651
H -1.250 2.889 1.684 0.765 -0.773 -2.134
H 2.027 0.127 -2.081 1.026 -0.127 2.603
H 3.452 -0.038 -1.092 6.668 -1.155 -0.264
H 2.140 -0.976 0.874 1.249 -0.032 2.961
H 2.003 -2.022 -0.496 1.674 -1.577 -0.612
H -0.040 -1.100 -2.264 1.721 0.148 -2.241
H -2.250 -1.141 -2.248 -0.646 0.030 0.152
H -3.649 -1.401 0.038 3.627 0.626 -0.628
H -2.207 -1.075 2.093 -0.336 -0.235 -0.532
H 0.312 -0.914 2.055 -2.615 -0.586 -2.273

Bond to hydrogen, length, relaxed length, force on H away from its neighbour:
C1–H14 1.049 1.088 1.223
C1–H15 1.037 1.090 2.082
C1–H16 1.180 1.084 -2.392
C6–H17 1.234 1.092 -2.795
C6–H18 0.952 1.090 6.732
C7–H19 1.013 1.090 3.169
C7–H20 1.042 1.093 2.073
C9–H21 1.019 1.083 2.694
C10–H22 1.076 1.081 0.138
C11–H23 1.273 1.081 -3.716
C12–H24 1.090 1.081 -0.360
C13–H25 1.256 1.082 -3.432

C#CC/C=C\[C@@H](S)OC=C

Energy above the relaxed shape: 1.067 eV

20
positions, forces
C -2.754 -2.720 -2.058 14.901 6.471 2.906
C -1.550 -2.202 -1.821 -8.107 -3.525 -1.578
C -0.236 -1.606 -1.572 0.007 0.038 -0.014
C -0.193 -0.161 -1.987 -0.008 0.050 -0.016
C 0.176 0.858 -1.212 -0.008 -0.043 0.003
C 0.593 0.747 0.220 -0.015 0.000 0.024
S 2.361 0.280 0.236 0.005 0.005 -0.023
O 0.354 2.005 0.812 0.012 -0.007 0.006
C 0.319 2.058 2.168 -0.010 0.056 -0.033
C 0.455 1.061 3.041 0.001 -0.045 0.038
H -3.597 -3.087 -2.222 -6.764 -2.950 -1.311
H 0.029 -1.724 -0.522 -0.014 -0.015 0.022
H 0.515 -2.161 -2.139 -0.004 -0.025 -0.010
H -0.480 0.043 -3.010 -0.002 -0.011 -0.002
H 0.204 1.863 -1.609 0.001 0.007 -0.010
H 0.020 -0.015 0.749 0.005 0.003 -0.002
H 2.517 0.313 1.564 -0.001 -0.006 0.013
H 0.150 3.075 2.488 0.001 -0.013 -0.001
H 0.378 1.294 4.091 0.002 -0.002 -0.013
H 0.624 0.031 2.766 -0.003 0.012 0.002

Bond to hydrogen, length, relaxed length, force on H away from its neighbour:
C1–H11 0.934 1.061 7.495
C3–H12 1.089 1.089 0.019
C3–H13 1.092 1.092 0.015
C4–H14 1.082 1.082 0.000
C5–H15 1.081 1.081 0.010
C6–H16 1.090 1.090 -0.006
S7–H17 1.338 1.338 0.013
C9–H18 1.079 1.079 -0.013
C10–H19 1.078 1.078 -0.013
C10–H20 1.079 1.079 -0.012

COC[C@@H]1CC[C@H](c2ccc(F)cc2)C1=O

Energy above the relaxed shape: 4.309 eV

31
positions, forces
C 2.864 -1.888 -0.803 0.477 -1.170 3.047
O 1.517 -1.603 -0.237 2.396 -1.215 -1.935
C 1.315 -2.403 0.976 -1.702 4.636 -3.038
C -0.123 -1.953 1.326 1.087 -4.625 -0.686
C -1.194 -2.381 0.096 -0.219 3.541 6.690
C -1.432 -1.037 -0.526 3.594 1.172 -0.416
C -1.254 0.151 0.461 1.058 -7.858 3.822
C -0.979 1.421 0.109 1.044 5.536 -2.852
C 0.255 1.718 -0.592 -0.649 -6.761 2.583
C 0.590 2.865 -1.024 0.128 6.231 -1.273
C -0.430 3.850 -0.853 3.978 2.059 -2.211
F -0.110 5.087 -1.324 0.287 0.068 -0.268
C -1.576 3.754 -0.277 -4.891 -1.757 2.784
C -1.881 2.433 0.289 1.623 2.207 -1.699
C -0.149 -0.537 1.413 2.593 5.374 4.092
O 0.628 0.093 2.269 -3.497 -2.293 -3.909
H 3.001 -1.393 -1.705 -0.073 1.382 -1.336
H 3.222 -2.957 -1.039 -1.569 0.876 0.580
H 3.626 -1.576 -0.016 -0.812 0.047 -1.066
H 1.328 -3.341 0.611 0.234 -3.636 -0.212
H 2.122 -2.047 1.531 0.839 -0.150 2.163
H -0.126 -2.549 2.280 -1.438 0.966 -0.380
H -2.055 -2.589 0.777 0.145 -0.400 -1.057
H -0.849 -3.221 -0.349 0.846 -2.140 -2.074
H -0.624 -0.789 -1.223 -0.435 -0.550 -0.563
H -2.339 -0.997 -0.949 -3.182 0.299 -1.926
H -2.035 0.099 1.175 -1.400 0.134 0.683
H 0.923 0.843 -0.597 -0.019 0.562 -0.245
H 1.531 3.295 -1.383 -0.267 -0.898 -0.098
H -2.331 4.593 -0.216 1.258 -1.084 -0.068
H -2.801 2.335 0.761 -1.438 -0.552 0.868

Bond to hydrogen, length, relaxed length, force on H away from its neighbour:
C1–H17 1.038 1.086 1.810
C1–H18 1.152 1.093 -1.420
C1–H19 1.139 1.093 -1.267
C3–H20 1.007 1.096 3.468
C3–H21 1.042 1.095 1.750
C4–H22 1.125 1.091 -0.830
C5–H23 1.117 1.090 -0.682
C5–H24 1.011 1.089 2.979
C6–H25 1.096 1.089 -0.087
C6–H26 1.002 1.087 3.707
C7–H27 1.059 1.097 1.486
C9–H28 1.101 1.083 -0.457
C10–H29 1.095 1.080 -0.550
C13–H30 1.130 1.080 -1.649
C14–H31 1.039 1.082 1.720

O=[N+]([O-])/C=C/c1ccco1

Energy above the relaxed shape: 7.631 eV

15
positions, forces
O -0.037 -3.992 1.279 0.010 1.556 -0.441
N 0.444 -2.705 1.580 -10.275 -11.161 -11.037
O 1.089 -2.676 2.417 11.720 3.881 14.633
C -0.088 -1.966 0.700 -1.431 10.485 -5.423
C 0.279 -0.409 0.861 -0.133 -10.833 1.923
C -0.066 0.392 -0.064 2.140 11.049 -3.587
C 0.335 1.843 -0.101 2.482 0.336 7.387
C -0.302 2.471 -1.075 -1.939 4.627 -4.786
C -1.003 1.493 -1.805 4.635 2.262 4.506
O -0.528 0.411 -1.281 -3.910 -8.646 -1.376
H -0.581 -2.195 -0.340 0.977 -0.372 2.853
H 1.012 -0.233 1.604 0.071 0.780 0.766
H 0.895 2.432 0.847 -1.472 -1.795 -2.880
H -0.236 3.551 -1.536 -0.111 -2.147 1.793
H -1.535 1.285 -2.592 -2.765 -0.023 -4.333

Bond to hydrogen, length, relaxed length, force on H away from its neighbour:
C4–H11 1.173 1.076 -2.866
C5–H12 1.058 1.081 0.717
C7–H13 1.249 1.075 -3.693
C8–H14 1.176 1.074 -2.681
C9–H15 0.972 1.073 5.024

CN(C)/C=C/C=C\C=C\c1ccncc1

Energy above the relaxed shape: 0.673 eV

31
positions, forces
C 2.658 -0.161 -2.801 -0.648 1.546 -0.751
N 1.721 0.499 -3.678 -1.261 0.406 -1.395
C 1.843 0.114 -5.105 -1.550 -1.011 0.665
C 0.400 0.732 -3.220 2.828 -0.900 0.297
C 0.040 0.552 -1.935 -2.380 0.834 -0.675
C -1.349 0.933 -1.581 0.973 -0.024 -0.567
C -1.891 0.840 -0.359 -0.322 -0.088 1.290
C -1.258 0.343 0.859 1.530 -0.629 -0.706
C -1.844 0.243 2.067 0.474 -0.155 -0.983
C -1.247 -0.298 3.289 -0.366 1.094 -2.051
C -2.028 -0.231 4.397 1.669 -1.479 3.833
C -1.438 -0.705 5.634 -0.691 0.528 -2.647
N -0.213 -1.210 5.696 -1.190 -0.118 2.264
C 0.467 -1.260 4.608 2.633 0.232 -3.180
C 0.049 -0.771 3.360 -0.175 -0.710 1.166
H 3.593 -0.147 -3.306 0.860 -0.224 -0.204
H 2.337 -1.137 -2.590 -0.268 -1.640 0.501
H 2.731 0.426 -1.911 0.185 0.169 0.722
H 1.146 0.705 -5.719 0.175 -0.207 0.362
H 1.598 -0.990 -5.266 0.261 1.206 0.182
H 2.823 0.293 -5.479 0.877 0.178 -0.051
H -0.250 1.106 -3.976 -0.511 0.215 -0.297
H 0.691 0.167 -1.191 0.406 -0.228 0.342
H -1.977 1.357 -2.385 0.503 -0.348 0.446
H -2.904 1.171 -0.209 -0.321 0.110 -0.146
H -0.205 -0.030 0.737 -1.067 0.456 0.220
H -2.863 0.560 2.112 -0.604 0.208 0.314
H -3.013 0.133 4.419 -1.028 0.438 -0.207
H -1.998 -0.712 6.523 -0.603 0.126 1.008
H 1.503 -1.644 4.630 -0.643 0.036 0.359
H 0.673 -0.829 2.491 0.251 -0.023 -0.111

Bond to hydrogen, length, relaxed length, force on H away from its neighbour:
C1–H16 1.063 1.087 0.851
C1–H17 1.049 1.097 1.709
C1–H18 1.069 1.088 0.707
C3–H19 1.101 1.089 -0.424
C3–H20 1.142 1.096 -1.247
C3–H21 1.064 1.088 0.856
C4–H22 1.065 1.084 0.598
C5–H23 1.061 1.079 0.572
C6–H24 1.105 1.085 -0.744
C7–H25 1.076 1.084 0.316
C8–H26 1.124 1.083 -1.175
C9–H27 1.068 1.086 0.651
C11–H28 1.050 1.082 1.112
C12–H29 1.051 1.083 1.173
C14–H30 1.105 1.082 -0.608
C15–H31 1.071 1.080 0.237

C#Cc1cccc(N)c1

Energy above the relaxed shape: 1.390 eV

16
positions, forces
C -1.435 -3.337 -0.496 0.073 0.102 0.003
C -0.858 -2.283 -0.388 -0.236 0.295 0.223
C -0.172 -1.033 -0.254 3.128 -2.812 -2.450
C 1.110 -0.875 -0.786 0.602 -0.586 -0.492
C 1.756 0.346 -0.642 0.080 -0.012 -0.052
C 1.144 1.402 0.019 0.595 0.706 -0.008
C -0.139 1.252 0.550 3.369 3.751 -0.232
N -0.735 2.291 1.268 -0.231 -0.459 -0.002
C -0.592 0.055 0.328 -10.714 -1.365 4.450
H -1.939 -4.266 -0.590 0.001 -0.017 -0.011
H 1.582 -1.698 -1.301 0.117 0.015 -0.040
H 2.748 0.479 -1.051 -0.025 -0.006 0.013
H 1.660 2.346 0.130 0.135 0.032 -0.051
H -0.413 3.208 1.010 0.038 -0.075 -0.062
H -1.739 2.250 1.298 -0.083 -0.059 0.006
H -1.782 -0.109 0.821 3.152 0.491 -1.294

Bond to hydrogen, length, relaxed length, force on H away from its neighbour:
C1–H10 1.061 1.061 0.015
C4–H11 1.080 1.080 0.059
C5–H12 1.081 1.081 -0.029
C6–H13 1.082 1.082 0.087
N8–H14 1.006 1.006 -0.040
N8–H15 1.005 1.005 0.085
C9–H16 1.298 1.081 -3.442

CP(C)[C@@H](CN)CCC(=O)O

Energy above the relaxed shape: 1.724 eV

27
positions, forces
C 0.739 1.865 -1.887 -4.105 -1.776 -3.686
P 0.467 0.052 -1.951 1.805 -0.705 1.616
C -1.122 -0.150 -2.758 0.272 2.693 -0.515
C -0.026 -0.238 -0.146 -1.749 2.180 -0.038
C -0.348 -1.657 0.090 -1.134 -0.674 -0.479
N 0.866 -2.359 0.132 2.471 -5.494 -0.356
C 0.956 0.335 0.857 4.119 -0.684 -1.960
C 0.806 0.057 2.290 -5.191 -1.628 0.838
C -0.688 0.564 2.666 0.860 -3.162 0.905
O -1.652 -0.129 2.953 0.933 0.174 -0.543
O -0.754 1.849 2.710 3.185 1.923 -1.085
H 1.558 2.182 -1.446 3.912 1.197 2.141
H 0.727 2.179 -2.938 0.493 -0.019 0.027
H -0.131 2.349 -1.536 -1.000 0.635 1.019
H -1.439 -1.153 -2.733 -0.397 -1.085 -0.139
H -1.822 0.533 -2.248 -0.194 -0.399 -0.465
H -0.908 0.218 -3.794 -0.660 -0.520 0.654
H -0.982 0.353 0.012 0.636 -0.455 -0.350
H -1.051 -2.054 -0.655 -0.109 0.272 -0.090
H -0.836 -1.813 1.047 -0.132 0.218 0.228
H 1.438 -2.432 -0.762 -1.373 0.705 1.273
H 0.660 -3.439 0.325 0.599 3.040 -0.349
H 1.028 1.404 0.720 0.070 0.339 -0.168
H 2.030 -0.114 0.616 -1.947 1.062 0.105
H 0.715 -1.033 2.490 0.538 0.715 -0.076
H 1.470 0.534 2.943 1.105 0.696 0.633
H -1.585 2.124 2.964 -3.011 0.753 0.858

Bond to hydrogen, length, relaxed length, force on H away from its neighbour:
C1–H12 0.983 1.089 4.607
C1–H13 1.097 1.090 -0.037
C1–H14 1.056 1.091 1.454
C3–H15 1.052 1.088 1.151
C3–H16 1.103 1.092 -0.339
C3–H17 1.120 1.091 -0.902
C4–H18 1.135 1.097 -0.821
C5–H19 1.099 1.096 0.032
C5–H20 1.086 1.090 0.229
N6–H21 1.064 1.013 -1.856
N6–H22 1.116 1.011 -3.112
C7–H23 1.080 1.091 0.361
C7–H24 1.189 1.090 -2.181
C8–H25 1.112 1.086 -0.759
C8–H26 1.046 1.090 1.414
O11–H27 0.911 0.966 3.212